## Computed bond strengths (isolated molecules, 298.15 K, ±0.02 eV)

### OB(O)CBr

| bond | radicals formed | bond dissociation enthalpy (eV) |
| --- | --- | --- |
| C-Br | [CH2]B(O)O + bromine atom, [Br] | 2.941 |
| C-H | OB(O)[CH]Br + hydrogen atom, [H] | 4.073 |
| C-B | O[B]O + [CH2]Br | 4.546 |
| O-H | [O]B(O)CBr + hydrogen atom, [H] | 5.054 |
| B-O | hydroxyl radical, [OH] + O[B]CBr | 6.423 |

### N#Cc1cccc(NCN)c1

| bond | radicals formed | bond dissociation enthalpy (eV) |
| --- | --- | --- |
| C-N | N#Cc1cccc([NH])c1 + [CH2]N | 3.084 |
| C-N | [CH2]Nc1cccc(C#N)c1 + amino radical, [NH2] | 3.481 |
| N-H | N#Cc1cccc([N]CN)c1 + hydrogen atom, [H] | 3.920 |
| C-H | N#Cc1cccc(N[CH]N)c1 + hydrogen atom, [H] | 3.970 |
| N-H | N#Cc1cccc(NC[NH])c1 + hydrogen atom, [H] | 4.393 |
| C-N | N#Cc1c[c]ccc1 + [NH]CN | 4.401 |
| C-H | N#Cc1cc[c]c(NCN)c1 + hydrogen atom, [H] | 4.873 |
| C-H | N#Cc1c[c]cc(NCN)c1 + hydrogen atom, [H] | 4.903 |
| C-H | N#Cc1[c]c(NCN)ccc1 + hydrogen atom, [H] | 4.944 |
| C-H | N#Cc1[c]ccc(NCN)c1 + hydrogen atom, [H] | 5.014 |
| C-C | [C]#N + NCNc1c[c]ccc1 | 5.806 |